# Conformers, computed (gas phase, atoms numbered as in the SMILES, hydrogens last, ±0.1 kcal/mol)

## CCc1cc(Cl)c(C(F)F)nc1/C(=N/c1ccccc1)[Si](C)(C)C

conformer,shape,energy above the lowest (kcal/mol)
1,C1-C2-C3-C4 -83°; C5-C7-C8-F9 -60°; N11-C12-C13-N14 139°; C13-N14-C15-C16 -117°; C12-C13-Si21-C22 -33°,0.00
2,C1-C2-C3-C4 -109°; C5-C7-C8-F9 -59°; N11-C12-C13-N14 -134°; C13-N14-C15-C16 -67°; C12-C13-Si21-C22 147°,0.14
3,C1-C2-C3-C4 -107°; C5-C7-C8-F9 124°; N11-C12-C13-N14 -138°; C13-N14-C15-C16 115°; C12-C13-Si21-C22 148°,0.38
4,C1-C2-C3-C4 -12°; C5-C7-C8-F9 59°; N11-C12-C13-N14 -138°; C13-N14-C15-C16 117°; C12-C13-Si21-C22 -88°,1.01

## CCc1cc(Cl)c(C(F)F)nc1/C(=N\c1ccccc1)[Si](C)(C)C

conformer,shape,energy above the lowest (kcal/mol)
1,C1-C2-C3-C4 -60°; C5-C7-C8-F9 -60°; N11-C12-C13-N14 120°; C13-N14-C15-C16 -49°; C12-C13-Si21-C22 -150°,0.00
2,C1-C2-C3-C4 106°; C5-C7-C8-F9 -59°; N11-C12-C13-N14 118°; C13-N14-C15-C16 -49°; C12-C13-Si21-C22 -148°,0.37
3,C1-C2-C3-C4 -7°; C5-C7-C8-F9 -61°; N11-C12-C13-N14 -113°; C13-N14-C15-C16 -134°; C12-C13-Si21-C22 -87°,0.88
4,C1-C2-C3-C4 -105°; C5-C7-C8-F9 126°; N11-C12-C13-N14 -118°; C13-N14-C15-C16 -135°; C12-C13-Si21-C22 26°,0.90